A relaxed molecule: computed positions (Å); atoms in the order of the SMILES, hydrogens last

atom  x (Å)  y (Å)  z (Å)
C1    -2.26  -1.35  2.28
O2    -2.20  -0.55  1.12
C3    -1.41  -1.16  0.12
C4    -1.28  -0.22  -1.05
C5    -2.64  0.09   -1.66
C6    -2.58  0.66   -3.05
O7    -1.58  0.78   -3.71
C8    -0.56  1.08   -0.65
C9    0.83   0.84   -0.13
C10   1.88   0.57   -1.00
C11   3.16   0.31   -0.52
C12   3.42   0.32   0.85
N13   4.72   0.12   1.33
C14   2.37   0.60   1.73
C15   1.10   0.85   1.24
H16   -2.70  -2.33  2.07
H17   -1.26  -1.50  2.71
H18   -2.89  -0.83  3.01
H19   -1.88  -2.10  -0.20
H20   -0.42  -1.41  0.53
H21   -0.67  -0.72  -1.81
H22   -3.21  0.78   -1.03
H23   -3.26  -0.81  -1.73
H24   -3.56  0.97   -3.47
H25   -1.16  1.59   0.11
H26   -0.52  1.73   -1.53
H27   1.70   0.56   -2.06
H28   3.96   0.11   -1.22
H29   4.76   -0.22  2.27
H30   5.30   -0.43  0.72
H31   2.56   0.62   2.79
H32   0.29   1.06   1.94

Bonds of each atom but hydrogen, with their lengths:
C1: O2 1.41, H16 1.09, H17 1.10, H18 1.10
O2: C1 1.41, C3 1.41
C3: O2 1.41, C4 1.51, H19 1.10, H20 1.10
C4: C3 1.51, C5 1.52, C8 1.54, H21 1.10
C5: C4 1.52, C6 1.50, H22 1.09, H23 1.10
C6: C5 1.50, O7 1.20, H24 1.11
O7: C6 1.20
C8: C4 1.54, C9 1.50, H25 1.09, H26 1.09
C9: C8 1.50, C10 1.39, C15 1.40
C10: C9 1.39, C11 1.39, H27 1.08
C11: C10 1.39, C12 1.39, H28 1.08
C12: C11 1.39, N13 1.40, C14 1.40
N13: C12 1.40, H29 1.00, H30 1.01
C14: C12 1.40, C15 1.38, H31 1.08
C15: C9 1.40, C14 1.38, H32 1.09

Double bond: C6=O7
Aromatic bonds: C9:C10, C9:C15, C10:C11, C11:C12, C12:C14, C14:C15

SMILES: COC[C@@H](CC=O)Cc1ccc(N)cc1